Computed conformers (gas phase, atoms numbered as in the SMILES, hydrogens last, machine-learned potential, ±0.004 eV)

**C1CC[C@@H]2[C@@H](C1)CC[C@@H]1CCCC[C@H]12**

{"conformer": "1", "shape": "C14 on C4 equatorial; C7 on C5 equatorial; C3 on C4 equatorial; C6 on C5 equatorial; C10 on C9 equatorial; C13 on C14 equatorial; C8 on C9 equatorial; C4 on C14 equatorial", "delta_e_ev": 0.000}
{"conformer": "2", "shape": "differs in other angles", "delta_e_ev": 0.248}

**C1CC[C@@H]2[C@H](C1)CC[C@@H]1CCCC[C@@H]12**

{"conformer": "1", "shape": "differs in other angles", "delta_e_ev": 0.000}
{"conformer": "2", "shape": "differs in other angles", "delta_e_ev": 0.026}
{"conformer": "3", "shape": "differs in other angles", "delta_e_ev": 0.107}
{"conformer": "4", "shape": "differs in other angles", "delta_e_ev": 0.184}